## Calculated reaction enthalpies from bond strengths (gas phase, 298.15 K, bond dissociation enthalpies in kJ/mol, from a machine-learned potential, ±3 kJ/mol)

OCc1cc2ccc(C3CC3)cc2o1 + chlorine (ClCl) -> OCc1cc2cc(Cl)c(C3CC3)cc2o1 + hydrogen chloride (Cl): ΔH -120 kJ/mol
  broken: C-H in OCc1cc2ccc(C3CC3)cc2o1 471, Cl-Cl in chlorine (ClCl) 242
  formed: C-Cl in OCc1cc2cc(Cl)c(C3CC3)cc2o1 402, H-Cl in hydrogen chloride (Cl) 431

COc1ccc(-c2cc(C(F)(F)F)n[nH]2)cc1 + hydrogen peroxide (OO) -> COc1ccc(O)cc1 + Oc1cc(C(F)(F)F)n[nH]1: ΔH -206 kJ/mol
  broken: C-C in COc1ccc(-c2cc(C(F)(F)F)n[nH]2)cc1 535, O-O in hydrogen peroxide (OO) 210
  formed: C-O in COc1ccc(O)cc1 463, C-O in Oc1cc(C(F)(F)F)n[nH]1 488